## Electron affinities of radicals (calculated, gas phase, 298.15 K, from a machine-learned potential, ±0.5 kcal/mol)

radical: anion | electron affinity (kcal/mol)
[CH2]C(=O)NCCCc1ccccc1: [CH2-]C(=O)NCCCc1ccccc1 | 37.6
CC(=O)[N]CCCc1ccccc1: CC(=O)[N-]CCCc1ccccc1 | 63.1
[NH]C(=O)C1CCCC([N+](=O)[O-])O1: [NH-]C(=O)C1CCCC([N+](=O)[O-])O1 | 79.4
[CH2]C(=O)CCCCCOC(C)=O: [CH2-]C(=O)CCCCCOC(C)=O | 46.6
CC(=O)[CH]CCCCOC(C)=O: CC(=O)[CH-]CCCCOC(C)=O | 43.8
[CH2]C(=O)OCCCCCC(C)=O: [CH2-]C(=O)OCCCCCC(C)=O | 47.7
O=C([N]c1cnoc1)c1cccc2ccccc12: O=C([N-]c1cnoc1)c1cccc2ccccc12 | 73.9
O=Cc1ccc2c(c1)[N]C(c1ccccc1)=N2: O=Cc1ccc2nc(-c3ccccc3)[n-]c2c1 | 84.0
O=[N+]([O-])C1=N[N]N=C1O: O=[N+]([O-])c1n[n-]nc1O | 99.2
[O]c1n[nH]nc1[N+](=O)[O-]: O=[N+]([O-])c1n[nH]nc1[O-] | 80.1
[C]#Cc1nccc([N+](=O)[O-])n1: [C-]#Cc1nccc([N+](=O)[O-])n1 | 91.5
CSCN(C)C(=O)[CH]C(C)C: CSCN(C)C(=O)[CH-]C(C)C | 41.8